# Computed effects of one substituent (isolated molecules, 298.15 K, ±0.02 eV)

## Bond dissociation enthalpy

| substituent | molecule | product | bond dissociation enthalpy (eV) |
| --- | --- | --- | --- |
| vinyl | C=CCC(=O)OCC | [CH2]C=C + CCO[C]=O | 3.384 |
| formyl | CCOC(=O)CC=O | CCO[C]=O + [CH2]C=O | 3.655 |
| methylthio | CCOC(=O)CSC | CCO[C]=O + [CH2]SC | 3.671 |
| acetyl | CCOC(=O)CC(C)=O | CCO[C]=O + [CH2]C(C)=O | 3.720 |
| peroxycarboxy | CCOC(=O)CC(=O)OO | CCO[C]=O + [CH2]C(=O)OO | 3.748 |
| carboxy | CCOC(=O)CC(=O)O | CCO[C]=O + [CH2]C(=O)O | 3.785 |
| acetamido | CCOC(=O)CNC(C)=O | CCO[C]=O + [CH2]NC(C)=O | 3.785 |
| cyclopropyl | CCOC(=O)CC1CC1 | CCO[C]=O + [CH2]C1CC1 | 3.907 |
| cyclobutyl | CCOC(=O)CC1CCC1 | CCO[C]=O + [CH2]C1CCC1 | 4.016 |
| methyl | CCOC(=O)CC | CCO[C]=O + [CH2]C | 4.039 |
| tert-butyl | CCOC(=O)CC(C)(C)C | CCO[C]=O + [CH2]C(C)(C)C | 4.048 |
| aminomethyl | CCOC(=O)CCN | CCO[C]=O + [CH2]CN | 4.120 |

| substituent | molecule | product | bond dissociation enthalpy (eV) |
| --- | --- | --- | --- |
| propynyl | CC#CC(CN)C(=O)O | CC#CC([C]=O)CN + [OH] | 4.734 |
| mercapto | NCC(S)C(=O)O | NCC(S)[C]=O + [OH] | 4.742 |
| cyanomethyl | N#CCC(CN)C(=O)O | N#CCC([C]=O)CN + [OH] | 4.746 |
| H | NCCC(=O)O | NCC[C]=O + [OH] | 4.768 |
| methylthio | CSC(CN)C(=O)O | CSC([C]=O)CN + [OH] | 4.782 |
| 4-cyanophenyl | N#Cc1ccc(C(CN)C(=O)O)cc1 | N#Cc1ccc(C([C]=O)CN)cc1 + [OH] | 4.784 |

## Hydrogenation of the C=O bond with [H][H]

| substituent | molecule | product | reaction enthalpy (eV) |
| --- | --- | --- | --- |
| nitro | O=C(CN[N+](=O)[O-])C[N+](=O)[O-] | O=[N+]([O-])CC(O)CN[N+](=O)[O-] | -0.940 |
| methylsulfonyl | CS(=O)(=O)CC(=O)CN[N+](=O)[O-] | CS(=O)(=O)CC(O)CN[N+](=O)[O-] | -0.837 |
| dimethylamino | CN(C)CC(=O)CN[N+](=O)[O-] | CN(C)CC(O)CN[N+](=O)[O-] | -0.791 |
| ethynyl | C#CCC(=O)CN[N+](=O)[O-] | C#CCC(O)CN[N+](=O)[O-] | -0.789 |
| acetoxy | CC(=O)OCC(=O)CN[N+](=O)[O-] | CC(=O)OCC(O)CN[N+](=O)[O-] | -0.786 |
| methylthio | CSCC(=O)CN[N+](=O)[O-] | CSCC(O)CN[N+](=O)[O-] | -0.744 |
| H | CC(=O)CN[N+](=O)[O-] | CC(O)CN[N+](=O)[O-] | -0.689 |
| tert-butyl | CC(C)(C)CC(=O)CN[N+](=O)[O-] | CC(C)(C)CC(O)CN[N+](=O)[O-] | -0.649 |